Bond strengths of CC(=O)Oc1cc(N)cc(C(C)(C)C)c1 (calculated, isolated molecules, 298.15 K, machine-learned potential, ±0.6 kcal/mol)

bond: radicals formed; bond dissociation enthalpy (kcal/mol)
C-H: CC(=O)Oc1[c]c(N)cc(C(C)(C)C)c1 + [H]; 114.3
C-H: CC(=O)Oc1[c]c(C(C)(C)C)cc(N)c1 + [H]; 113.0
C-H: CC(=O)Oc1cc(N)[c]c(C(C)(C)C)c1 + [H]; 112.5
C-N: CC(=O)Oc1c[c]cc(C(C)(C)C)c1 + [NH2]; 104.1
C-H: [CH2]C(C)(C)c1cc(N)cc(OC(C)=O)c1 + [H]; 102.3
C-O: CC([O])=O + CC(C)(C)c1c[c]cc(N)c1; 100.0
C-C: CC(=O)Oc1c[c]cc(N)c1 + C[C](C)C; 98.6
C-H: [CH2]C(=O)Oc1cc(N)cc(C(C)(C)C)c1 + [H]; 98.5
C-C: [CH3] + CC(C)(C)c1cc(N)cc(O[C]=O)c1; 93.2
N-H: CC(=O)Oc1cc([NH])cc(C(C)(C)C)c1 + [H]; 90.6
C-C: C[C](C)c1cc(N)cc(OC(C)=O)c1 + [CH3]; 76.0
C-O: C[C]=O + CC(C)(C)c1cc(N)cc([O])c1; 75.0